**Bonds broken and formed (calculated, gas phase, 298.15 K, bond dissociation enthalpies in kcal/mol, machine-learned potential, ±0.6 kcal/mol)**

N#CC(O)Cc1ccc(Cl)cc1 + Br -> N#CC(O)Br + Cc1ccc(Cl)cc1; broken C-C in N#CC(O)Cc1ccc(Cl)cc1 66.9, Br-H in Br 87.2; formed C-Br in N#CC(O)Br 54.6, C-H in Cc1ccc(Cl)cc1 89.4; ΔH 154.1 - 144.0 = 10.1 kcal/mol

N#Cc1ccc(CC(O)(C#N)c2cccs2)cc1 + BrBr -> N#CC(O)(CBr)c1cccs1 + N#Cc1ccc(Br)cc1; broken C-C in N#Cc1ccc(CC(O)(C#N)c2cccs2)cc1 107.4, Br-Br in BrBr 46.0; formed C-Br in N#CC(O)(CBr)c1cccs1 71.9, C-Br in N#Cc1ccc(Br)cc1 81.7; ΔH 153.4 - 153.6 = -0.2 kcal/mol

C#CCC(C)(N)O + OO -> C#CCC(N)(O)CO + O; broken C-H in C#CCC(C)(N)O 103.9, O-O in OO 50.1; formed C-O in C#CCC(N)(O)CO 97.5, H-O in O 118.6; ΔH 154.0 - 216.1 = -62.1 kcal/mol